**Bonds broken and formed, calculated (isolated molecules, 298.15 K, bond dissociation enthalpies in kcal/mol, ±0.6 kcal/mol)**

N#Cc1cc(C(F)(F)F)nc(Cl)n1 + methane (C) → acetonitrile (CC#N) + FC(F)(F)c1ccnc(Cl)n1: ΔH -3.6 kcal/mol
  broken: C-C in N#Cc1cc(C(F)(F)F)nc(Cl)n1 122.2, C-H in methane (C) 104.7
  formed: C-C in acetonitrile (CC#N) 122.3, C-H in FC(F)(F)c1ccnc(Cl)n1 108.2